Computed conformers (isolated molecules, atoms numbered as in the SMILES, hydrogens last, machine-learned potential, ±0.004 eV)

**CS(=O)(=O)[C@H]1CCCC[C@H]1NC(=O)[C@@H]1CCCS1**

conformer: shape | energy above the lowest (eV)
- 1: C1-S2-C5-C6 45°; C9-C10-N11-C12 -155°; C10-N11-C12-O13 4°; N11-C12-C14-C15 136°; S2 on C5 axial; N11 on C10 equatorial | 0.000
- 2: C1-S2-C5-C6 129°; C9-C10-N11-C12 -149°; C10-N11-C12-O13 0°; N11-C12-C14-C15 -156°; S2 on C5 axial; N11 on C10 equatorial | 0.041
- 3: C1-S2-C5-C6 148°; C9-C10-N11-C12 -150°; C10-N11-C12-O13 -3°; N11-C12-C14-C15 123°; S2 on C5 axial; N11 on C10 equatorial | 0.041
- 4: C1-S2-C5-C6 136°; C9-C10-N11-C12 -159°; C10-N11-C12-O13 -8°; N11-C12-C14-C15 88°; S2 on C5 axial; N11 on C10 equatorial | 0.052
- 5: C1-S2-C5-C6 76°; C9-C10-N11-C12 -107°; C10-N11-C12-O13 6°; N11-C12-C14-C15 -155°; S2 on C5 axial; N11 on C10 equatorial; hydrogen bond N11-H···O3 1.99 Å | 0.108

**CS(=O)(=O)[C@H]1CCCC[C@@H]1NC(=O)[C@H]1CCCS1**

- 1: C1-S2-C5-C6 45°; C9-C10-N11-C12 87°; C10-N11-C12-O13 -12°; N11-C12-C14-C15 -93°; S2 on C5 equatorial; N11 on C10 equatorial | 0.000
- 2: C1-S2-C5-C6 156°; C9-C10-N11-C12 -64°; C10-N11-C12-O13 -3°; N11-C12-C14-C15 -94°; S2 on C5 equatorial; N11 on C10 equatorial | 0.002
- 3: C1-S2-C5-C6 48°; C9-C10-N11-C12 -71°; C10-N11-C12-O13 12°; N11-C12-C14-C15 -98°; S2 on C5 equatorial; N11 on C10 equatorial | 0.050

**C#Cc1cccc(OCC)c1**

- 1: C6-C7-O8-C9 -179°; C7-O8-C9-C10 180° | 0.000
- 2: C6-C7-O8-C9 0°; C7-O8-C9-C10 180° | 0.011
- 3: C6-C7-O8-C9 -178°; C7-O8-C9-C10 79° | 0.050
- 4: C6-C7-O8-C9 -4°; C7-O8-C9-C10 -78° | 0.063

**COc1nc2[nH]c(CCCc3ccccc3)nc2c(Cl)c1NN**

- 1: C1-O2-C3-N4 -2°; N6-C7-C8-C9 -120°; C7-C8-C9-C10 84°; C8-C9-C10-C11 -52°; C9-C10-C11-C12 -61° | 0.000
- 2: C1-O2-C3-N4 0°; N6-C7-C8-C9 -83°; C7-C8-C9-C10 180°; C8-C9-C10-C11 -63°; C9-C10-C11-C12 -73° | 0.087
- 3: C1-O2-C3-N4 0°; N6-C7-C8-C9 -99°; C7-C8-C9-C10 180°; C8-C9-C10-C11 -63°; C9-C10-C11-C12 -73° | 0.088
- 4: C1-O2-C3-N4 -1°; N6-C7-C8-C9 -148°; C7-C8-C9-C10 58°; C8-C9-C10-C11 52°; C9-C10-C11-C12 -104° | 0.126
- 5: C1-O2-C3-N4 -1°; N6-C7-C8-C9 87°; C7-C8-C9-C10 67°; C8-C9-C10-C11 64°; C9-C10-C11-C12 -99° | 0.137

**C=C(CO/C=C/c1ccc(F)cc1)S(C)(=O)=O**

- 1: C1-C2-C3-O4 118°; C2-C3-O4-C5 177°; C3-O4-C5-C6 2°; C5-C6-C7-C8 -154°; C1-C2-S14-C15 -106° | 0.000
- 2: C1-C2-C3-O4 -22°; C2-C3-O4-C5 -77°; C3-O4-C5-C6 1°; C5-C6-C7-C8 -160°; C1-C2-S14-C15 -119° | 0.017
- 3: C1-C2-C3-O4 -23°; C2-C3-O4-C5 -77°; C3-O4-C5-C6 3°; C5-C6-C7-C8 -17°; C1-C2-S14-C15 -118° | 0.027
- 4: C1-C2-C3-O4 9°; C2-C3-O4-C5 179°; C3-O4-C5-C6 2°; C5-C6-C7-C8 -154°; C1-C2-S14-C15 -103° | 0.028

**C=C(CO/C=C\c1ccc(F)cc1)S(C)(=O)=O**

- 1: C1-C2-C3-O4 120°; C2-C3-O4-C5 -69°; C3-O4-C5-C6 164°; C5-C6-C7-C8 -168°; C1-C2-S14-C15 -108° | 0.000
- 2: C1-C2-C3-O4 -117°; C2-C3-O4-C5 -157°; C3-O4-C5-C6 -173°; C5-C6-C7-C8 5°; C1-C2-S14-C15 107° | 0.040
- 3: C1-C2-C3-O4 -127°; C2-C3-O4-C5 175°; C3-O4-C5-C6 147°; C5-C6-C7-C8 -32°; C1-C2-S14-C15 101° | 0.054
- 4: C1-C2-C3-O4 0°; C2-C3-O4-C5 -81°; C3-O4-C5-C6 160°; C5-C6-C7-C8 8°; C1-C2-S14-C15 -103° | 0.068
- 5: C1-C2-C3-O4 11°; C2-C3-O4-C5 -171°; C3-O4-C5-C6 -171°; C5-C6-C7-C8 4°; C1-C2-S14-C15 -103° | 0.104